## Conformers (calculated, gas phase, atoms numbered as in the SMILES, hydrogens last, machine-learned potential, ±0.4 kJ/mol)

### Cc1ccc([C@@H]2CC[C@H](C)C2)cc1

conformer	shape	relative energy (kJ/mol)
1	C4-C5-C6-C7 -123°	0.00
2	C4-C5-C6-C7 63°	0.22
3	C4-C5-C6-C7 -129°	0.33
4	C4-C5-C6-C7 59°	1.62
5	C4-C5-C6-C7 138°	3.23

### CO[C@@H]1CCC[C@H](OO)C1

conformer	shape	relative energy (kJ/mol)
1	C1-O2-C3-C4 -72°; C6-C7-O8-O9 -168°; C7-O8-O9-H22 90°; O2 on C3 axial; O8 on C7 axial; hydrogen bond O9-H···O2 1.98 Å	0.00
2	C1-O2-C3-C4 -165°; C6-C7-O8-O9 65°; C7-O8-O9-H22 118°; O2 on C3 equatorial; O8 on C7 equatorial	5.20
3	C1-O2-C3-C4 -164°; C6-C7-O8-O9 69°; C7-O8-O9-H22 -113°; O2 on C3 equatorial; O8 on C7 equatorial	5.29
4	C1-O2-C3-C4 -164°; C6-C7-O8-O9 170°; C7-O8-O9-H22 115°; O2 on C3 equatorial; O8 on C7 equatorial	5.72
5	C1-O2-C3-C4 -75°; C6-C7-O8-O9 69°; C7-O8-O9-H22 -116°; O2 on C3 equatorial; O8 on C7 equatorial	5.95

### N#CCCC(=O)C(=O)Cc1ccc(C#N)cc1

conformer	shape	relative energy (kJ/mol)
1	C2-C3-C4-C5 -63°; C3-C4-C5-O6 -17°; C4-C5-C7-O8 31°; C5-C7-C9-C10 75°; C7-C9-C10-C11 93°	0.00
2	C2-C3-C4-C5 179°; C3-C4-C5-O6 0°; C4-C5-C7-O8 9°; C5-C7-C9-C10 79°; C7-C9-C10-C11 78°	1.26
3	C2-C3-C4-C5 68°; C3-C4-C5-O6 8°; C4-C5-C7-O8 5°; C5-C7-C9-C10 80°; C7-C9-C10-C11 77°	1.87
4	C2-C3-C4-C5 68°; C3-C4-C5-O6 11°; C4-C5-C7-O8 3°; C5-C7-C9-C10 82°; C7-C9-C10-C11 78°	1.95

### Clc1ccc([C@@H]2CN=NN2)cc1

conformer	shape	relative energy (kJ/mol)
1	C4-C5-C6-C7 68°	0.00
2	C4-C5-C6-C7 53°	0.39
3	C4-C5-C6-C7 73°	2.23